# Proton affinities (computed, isolated molecules, 298.15 K, ±0.5 kcal/mol)

## CC(=O)OCN(C)C(=O)CN(C)C

{"ion_formed": "CC(=O)OCN(C)C(=O)C[NH+](C)C", "atom": "N", "proton_affinity_kcal_per_mol": 239.6}
{"ion_formed": "CC(=O)OCN(C)C(=[OH+])CN(C)C", "atom": "O", "proton_affinity_kcal_per_mol": 227.8}

## OB(O)C1CCCO1

{"ion_formed": "OB(O)C1CCC[OH+]1", "atom": "O", "proton_affinity_kcal_per_mol": 204.9}

## O=C(O)c1cc(CO)ccn1

{"ion_formed": "O=C(O)c1cc(CO)cc[nH+]1", "atom": "N", "proton_affinity_kcal_per_mol": 222.8}
{"ion_formed": "OCc1ccnc(C(O)=[OH+])c1", "atom": "O", "proton_affinity_kcal_per_mol": 205.3}
{"ion_formed": "O=C(O)c1cc(C[OH2+])ccn1", "atom": "O", "proton_affinity_kcal_per_mol": 177.0}